# Isomers, calculated (gas phase, 298.15 K)

## C12H14ClN (±0.2 kcal/mol)

{"isomer": "Nc1ccc(/C=C/[C@H]2C[C@H]2CCl)cc1", "relative_enthalpy_kcal_per_mol": 0.0}
{"isomer": "Nc1ccc(/C=C\\[C@H]2C[C@@H]2CCl)cc1", "relative_enthalpy_kcal_per_mol": 0.2}
{"isomer": "Nc1ccc(/C=C/[C@H]2C[C@@H]2CCl)cc1", "relative_enthalpy_kcal_per_mol": 0.2}
{"isomer": "Nc1ccc(/C=C\\[C@H]2C[C@H]2CCl)cc1", "relative_enthalpy_kcal_per_mol": 1.3}

## C5H11NO2 (±0.4 kcal/mol)

{"isomer": "C[C@H](N)CCC(=O)O", "relative_enthalpy_kcal_per_mol": 0.0}
{"isomer": "C[C@H](CCO)C(N)=O", "relative_enthalpy_kcal_per_mol": 2.8}
{"isomer": "CCOC(=O)CCN", "relative_enthalpy_kcal_per_mol": 9.4}
{"isomer": "CC[C@H](N)C(=O)OC", "relative_enthalpy_kcal_per_mol": 11.3}
{"isomer": "N[C@H]1C[C@@H](CO)CO1", "relative_enthalpy_kcal_per_mol": 24.3}
{"isomer": "CN(C)CCOC=O", "relative_enthalpy_kcal_per_mol": 28.6}
{"isomer": "OCC/C=N/CCO", "relative_enthalpy_kcal_per_mol": 34.6}
{"isomer": "COCCOC(C)=N", "relative_enthalpy_kcal_per_mol": 35.1}

## C12H9N (±0.6 kcal/mol)

{"isomer": "1-cyanomethylnaphthalene, N#CCc1cccc2ccccc12", "relative_enthalpy_kcal_per_mol": 0.0}
{"isomer": "CC#C/C=C\\c1cccc(C#N)c1", "relative_enthalpy_kcal_per_mol": 50.8}
{"isomer": "C#Cc1cccc(/C=C/CC#N)c1", "relative_enthalpy_kcal_per_mol": 56.2}
{"isomer": "C#CC/C=C/c1cccc(C#N)c1", "relative_enthalpy_kcal_per_mol": 57.6}

## C14H18S (±0.2 kcal/mol)

{"isomer": "C=C[C@H](Cc1ccccc1)S/C=C\\CC", "relative_enthalpy_kcal_per_mol": 0.0}
{"isomer": "C=C[C@H](Cc1ccccc1)S/C=C/CC", "relative_enthalpy_kcal_per_mol": 0.2}

## C16H23N3O2 (±0.3 kcal/mol)

{"isomer": "O=C(N[C@H]1C[C@@H]2CCCC[C@H]2N1)[C@H]1CCc2oncc2C1", "relative_enthalpy_kcal_per_mol": 0.0}
{"isomer": "O=C(N[C@H]1C[C@H]2CCCC[C@H]2N1)[C@H]1CCc2oncc2C1", "relative_enthalpy_kcal_per_mol": 1.4}
{"isomer": "O=C(N[C@H]1C[C@H]2CCCC[C@@H]2N1)[C@H]1CCc2oncc2C1", "relative_enthalpy_kcal_per_mol": 1.4}
{"isomer": "O=C(N[C@H]1C[C@H]2CCCC[C@@H]2N1)[C@@H]1CCc2oncc2C1", "relative_enthalpy_kcal_per_mol": 1.4}

## C11H11NO4S (±0.7 kcal/mol)

{"isomer": "O=C(O)OCc1c(CCO)ccc2csnc12", "relative_enthalpy_kcal_per_mol": 0.0}
{"isomer": "C#Cc1cccc(S(=O)(=O)NCC(=O)OC)c1", "relative_enthalpy_kcal_per_mol": 49.8}

## C15H19NO (±0.3 kcal/mol)

{"isomer": "C=C[C@@H](C[C@@H](C=C)C(N)=O)c1ccc(C)cc1", "relative_enthalpy_kcal_per_mol": 0.0}
{"isomer": "C=C[C@H](C[C@@H](C=C)c1ccc(C)cc1)C(N)=O", "relative_enthalpy_kcal_per_mol": 0.2}

## C18H20N2OS (±0.3 kcal/mol)

{"isomer": "C[C@H]1C[C@H](/N=N/c2cccc(Oc3ccccc3)c2)CCS1", "relative_enthalpy_kcal_per_mol": 0.0}
{"isomer": "C[C@H]1C[C@@H](/N=N/c2cccc(Oc3ccccc3)c2)CCS1", "relative_enthalpy_kcal_per_mol": 0.3}